Proton affinities, computed (isolated molecules, 298.15 K, ±0.02 eV):

**Oc1ccncc1F**

ion formed,atom,proton affinity (eV)
Oc1cc[nH+]cc1F,N,9.543
[OH2+]c1ccncc1F,O,7.042

**CC(C)CNC(=O)C(N)CO**

ion formed,atom,proton affinity (eV)
CC(C)CNC(=[OH+])C(N)CO,O,9.749
CC(C)CNC(=O)C([NH3+])CO,N,9.718

**CC(C)C1CC(C(C)C)C(=O)O1**

ion formed,atom,proton affinity (eV)
CC(C)C1CC(C(C)C)C(=[OH+])O1,O,9.013
CC(C)C1CC(C(C)C)C(=O)[OH+]1,O,8.236